## Isomers (calculated, gas phase, 298.15 K)

### C9H12O4 (±2 kJ/mol)

isomer	ΔH relative to the lowest isomer listed (kJ/mol)
COC(=O)C(=O)CCC(=O)C1CC1	84
O=C(O)CC(=O)CCC(=O)C1CC1	12
O=C(O)C(=O)CCC(=O)C1CCC1	35
C=CCC(=O)CCC(=O)OC(C)=O	0
CC(=O)CC(=O)CCC(=O)[C@@H]1CO1	123

### C11H9N3 (±1 kJ/mol)

isomer	ΔH relative to the lowest isomer listed (kJ/mol)
C(=N\c1ncccn1)/c1ccccc1	0
C(=N/c1ncccn1)/c1ccccc1	20

### C9H10FNO (±0.9 kJ/mol)

isomer	ΔH relative to the lowest isomer listed (kJ/mol)
F[C@@H](C[C@@H]1CO1)c1ccncc1	1
F[C@@H](C[C@H]1CO1)c1ccncc1	0

### C4H10OSSi (±0.7 kJ/mol)

isomer	ΔH relative to the lowest isomer listed (kJ/mol)
C=C[C@@H]([SiH3])[S@](C)=O	0
C=C[C@@H]([SiH3])[S@@](C)=O	0

### C7H6F3N7 (±3 kJ/mol)

isomer	ΔH relative to the lowest isomer listed (kJ/mol)
Cn1cnc(/N=C(\F)c2n[nH]nc2C(F)F)n1	136
CN(c1ncncn1)c1ncn(C(F)(F)F)n1	0

### C14H12F2N4O3S (±1.4 kJ/mol)

isomer	ΔH relative to the lowest isomer listed (kJ/mol)
O=CC[C@@]1(Oc2nncs2)C[C@H](CC(=O)c2cncnc2F)[C@H]1F	0
O=CC[C@@]1(Oc2nncs2)C[C@@H](CC(=O)c2cncnc2F)[C@@H]1F	8
O=CC[C@@]1(Oc2nncs2)C[C@@H](CC(=O)c2cncnc2F)[C@H]1F	7
O=CC[C@@]1(Oc2nncs2)C[C@H](CC(=O)c2cncnc2F)[C@@H]1F	9

### C12H13NO3 (±1.1 kJ/mol)

isomer	ΔH relative to the lowest isomer listed (kJ/mol)
NC(=O)[C@@H]1CC[C@H](Oc2ccccc2)C1=O	0
NC(=O)[C@@H]1CC[C@@H](Oc2ccccc2)C1=O	0

### C7H13FO2Si (±0.9 kJ/mol)

isomer	ΔH relative to the lowest isomer listed (kJ/mol)
C[Si](C)(C)[C@@H]1COC(=O)[C@H]1F	2
C[Si](C)(C)[C@@H]1COC(=O)[C@@H]1F	0